Conformers (computed, gas phase, atoms numbered as in the SMILES, hydrogens last, from a machine-learned potential, ±0.004 eV)

CCOc1ccc(/C(=N/O)C(F)(F)F)c2oncc12

conformer	shape	ΔE (eV)
1	C1-C2-O3-C4 -178°; C2-O3-C4-C5 -1°; C6-C7-C8-N9 50°; C8-N9-O10-H27 -177°; C7-C8-C11-F12 -120°	0.000
2	C1-C2-O3-C4 180°; C2-O3-C4-C5 0°; C6-C7-C8-N9 -135°; C8-N9-O10-H27 179°; C7-C8-C11-F12 121°	0.031
3	C1-C2-O3-C4 -80°; C2-O3-C4-C5 -2°; C6-C7-C8-N9 50°; C8-N9-O10-H27 -177°; C7-C8-C11-F12 -119°	0.048

FCSSCC(F)F

conformer	shape	ΔE (eV)
1	F1-C2-S3-S4 83°; C2-S3-S4-C5 -93°; S3-S4-C5-C6 82°; S4-C5-C6-F7 61°	0.000
2	F1-C2-S3-S4 75°; C2-S3-S4-C5 -84°; S3-S4-C5-C6 -72°; S4-C5-C6-F7 176°	0.004
3	F1-C2-S3-S4 74°; C2-S3-S4-C5 -87°; S3-S4-C5-C6 -84°; S4-C5-C6-F7 -173°	0.043
4	F1-C2-S3-S4 79°; C2-S3-S4-C5 99°; S3-S4-C5-C6 -89°; S4-C5-C6-F7 62°	0.091

13
FCSSCC(F)F conformer 1, 0.000 eV
F -0.3532 -0.1518 2.1648
C 0.5533 0.8882 2.0808
S 1.8423 0.5853 0.8745
S 0.9810 1.1430 -0.8833
C 0.2901 -0.3989 -1.5293
C -1.0513 -0.7637 -0.9479
F -1.9624 0.1988 -1.2404
F -1.4776 -1.9112 -1.5440
H 0.0107 1.7921 1.8178
H 1.0471 0.9843 3.0466
H 0.9972 -1.2083 -1.3657
H 0.1681 -0.2427 -2.6017
H -1.0452 -0.9151 0.1279

13
FCSSCC(F)F conformer 2, 0.004 eV
F -0.7022 -2.3503 0.0466
C -0.0206 -2.2652 -1.1513
S 0.0425 -0.5851 -1.7683
S 1.4281 0.2591 -0.5375
C 0.4291 0.7298 0.8971
C -0.4746 1.9018 0.6169
F -1.2423 2.1358 1.7146
F 0.2610 3.0198 0.3998
H 0.9874 -2.6395 -0.9940
H -0.5547 -2.8541 -1.8962
H 1.1358 1.0158 1.6766
H -0.1560 -0.1220 1.2326
H -1.1336 1.7541 -0.2368

13
FCSSCC(F)F conformer 3, 0.043 eV
F -1.0775 -2.0623 1.0223
C -0.5199 -1.4351 2.1187
S 0.8418 -0.3692 1.6558
S -0.1598 1.1961 0.8258
C -0.3582 0.7015 -0.9053
C 0.8498 1.0275 -1.7444
F 0.5652 0.7651 -3.0487
F 1.8991 0.2443 -1.4003
H -0.1106 -2.1959 2.7827
H -1.2989 -0.8568 2.6080
H -0.5892 -0.3589 -0.9686
H -1.2049 1.2759 -1.2810
H 1.1632 2.0677 -1.6650

13
FCSSCC(F)F conformer 4, 0.091 eV
F 1.9758 1.8790 1.9214
C 1.2560 1.8497 0.7486
S 1.9163 0.6466 -0.4065
S 1.1855 -1.1205 0.2935
C -0.2502 -1.4246 -0.7687
C -1.5487 -0.8377 -0.2789
F -1.4736 0.5174 -0.1946
F -1.8433 -1.2986 0.9598
H 0.2217 1.6170 0.9789
H 1.3482 2.8210 0.2627
H -0.3673 -2.5079 -0.8081
H -0.0370 -1.0604 -1.7714
H -2.3833 -1.0811 -0.9367

C1CN[C@H]2CCCSCC[C@H]2C1

conformer	shape	ΔE (eV)
1	C5 on C4 equatorial; C10 on C11 axial	0.000
2	C5 on C4 axial; C10 on C11 equatorial	0.020
3	C5 on C4 axial; C10 on C11 equatorial	0.220
4	differs in other angles	0.292

CC(C)c1cc(C(N)=O)c(Br)o1

conformer	shape	ΔE (eV)
1	C1-C2-C4-C5 -5°; C5-C6-C7-N8 180°; C6-C7-N8-H21 -178°	0.000
2	C1-C2-C4-C5 -118°; C5-C6-C7-N8 -180°; C6-C7-N8-H21 -179°	0.015
3	C1-C2-C4-C5 121°; C5-C6-C7-N8 -13°; C6-C7-N8-H21 -22°	0.096
4	C1-C2-C4-C5 -117°; C5-C6-C7-N8 -11°; C6-C7-N8-H21 -21°	0.110
5	C1-C2-C4-C5 -62°; C5-C6-C7-N8 -10°; C6-C7-N8-H21 -171°	0.168

C#CC[C@@H]1C=C[C@H](C2CC2)C=C1

conformer	shape	ΔE (eV)
1	C2-C3-C4-C5 -174°; C6-C7-C8-C9 82°	0.000
2	C2-C3-C4-C5 63°; C6-C7-C8-C9 82°	0.017
3	C2-C3-C4-C5 -62°; C6-C7-C8-C9 -43°	0.047
4	C2-C3-C4-C5 -62°; C6-C7-C8-C9 -154°	0.050
5	C2-C3-C4-C5 63°; C6-C7-C8-C9 34°	0.070

C#CC[C@@H]1C=C[C@@H](C2CC2)C=C1

conformer	shape	ΔE (eV)
1	C2-C3-C4-C5 -62°; C6-C7-C8-C9 -154°	0.000
2	C2-C3-C4-C5 63°; C6-C7-C8-C9 -153°	0.028
3	C2-C3-C4-C5 -62°; C6-C7-C8-C9 43°	0.052
4	C2-C3-C4-C5 -174°; C6-C7-C8-C9 -28°	0.056
5	C2-C3-C4-C5 63°; C6-C7-C8-C9 45°	0.087